**Calculated geometry (isolated molecules, Å, at the energy minimum)**

24
C8H12O4
H -3.41 0.12 -0.98
H 4.26 -0.16 2.02
C -1.41 -1.57 -1.42
O 2.65 -1.45 1.48
H 0.35 3.65 0.53
H 3.07 -0.23 -0.20
H 0.56 0.11 1.54
O -2.77 -1.82 -1.34
C 0.36 2.61 0.85
O -1.54 -0.24 0.61
C -0.89 -0.71 -0.28
H -0.23 2.35 1.72
H -0.88 -2.52 -1.38
H 2.66 0.17 2.86
C 2.49 -0.26 0.71
H -1.13 -1.07 -2.36
H 1.61 1.95 -0.70
C -3.56 -0.70 -1.68
C 1.05 1.69 0.18
C 3.18 -0.22 2.00
H -4.60 -1.03 -1.64
C 1.09 0.25 0.60
H -3.33 -0.36 -2.69
O 0.45 -0.56 -0.41

Structure: C=C[C@@H](OC(=O)COC)[C@H]1CO1